Calculated proton affinity by substituent (isolated molecules, 298.15 K, ±0.5 kcal/mol)

substituent	molecule	product	proton affinity (kcal/mol)
methylsulfonyl	CS(=O)(=O)c1cc(C2CC2)n[nH]1	CS(=O)(=O)c1cc(C2CC2)[nH+][nH]1	212.5
ethynyl	C#Cc1cc(C2CC2)n[nH]1	C#Cc1cc(C2CC2)[nH+][nH]1	219.0
4-cyanophenyl	N#Cc1ccc(-c2cc(C3CC3)n[nH]2)cc1	N#Cc1ccc(-c2cc(C3CC3)[nH+][nH]2)cc1	219.3
H	c1cc(C2CC2)n[nH]1	c1cc(C2CC2)[nH+][nH]1	220.6
vinyl	C=Cc1cc(C2CC2)n[nH]1	C=Cc1cc(C2CC2)[nH+][nH]1	223.1